Calculated bond dissociation enthalpies (gas phase, 298.15 K, ±2 kJ/mol)

COc1ccc([SiH2]OCC(C)C)cc1

| bond | radicals formed | bond dissociation enthalpy (kJ/mol) |
| --- | --- | --- |
| O-Si | COc1ccc([SiH2])cc1 + CC(C)C[O] | 477 |
| C-H | COc1[c]cc([SiH2]OCC(C)C)cc1 + [H] | 470 |
| C-H | COc1c[c]c([SiH2]OCC(C)C)cc1 + [H] | 466 |
| C-Si | COc1cc[c]cc1 + CC(C)CO[SiH2] | 435 |
| C-O | C[O] + CC(C)CO[SiH2]c1cc[c]cc1 | 428 |
| C-H | [CH2]C(C)CO[SiH2]c1ccc(OC)cc1 + [H] | 427 |
| C-H | COc1ccc([SiH2]OC[C](C)C)cc1 + [H] | 410 |
| C-H | [CH2]Oc1ccc([SiH2]OCC(C)C)cc1 + [H] | 409 |
| C-O | COc1ccc([SiH2][O])cc1 + [CH2]C(C)C | 408 |
| C-H | COc1ccc([SiH2]O[CH]C(C)C)cc1 + [H] | 402 |
| Si-H | COc1ccc([SiH]OCC(C)C)cc1 + [H] | 392 |
| C-C | C[CH]CO[SiH2]c1ccc(OC)cc1 + [CH3] | 377 |
| C-C | [CH2]O[SiH2]c1ccc(OC)cc1 + C[CH]C | 363 |
| C-O | [CH3] + CC(C)CO[SiH2]c1ccc([O])cc1 | 276 |

COc1ccc([SiH2]OCCCl)cc1

| bond | radicals formed | bond dissociation enthalpy (kJ/mol) |
| --- | --- | --- |
| O-Si | COc1ccc([SiH2])cc1 + [O]CCCl | 478 |
| C-H | COc1[c]cc([SiH2]OCCCl)cc1 + [H] | 470 |
| C-H | COc1c[c]c([SiH2]OCCCl)cc1 + [H] | 466 |
| C-Si | COc1cc[c]cc1 + [SiH2]OCCCl | 436 |
| C-O | C[O] + ClCCO[SiH2]c1cc[c]cc1 | 428 |
| C-H | COc1ccc([SiH2]OC[CH]Cl)cc1 + [H] | 413 |
| C-H | [CH2]Oc1ccc([SiH2]OCCCl)cc1 + [H] | 409 |
| C-O | COc1ccc([SiH2][O])cc1 + [CH2]CCl | 401 |
| Si-H | COc1ccc([SiH]OCCCl)cc1 + [H] | 390 |
| C-H | COc1ccc([SiH2]O[CH]CCl)cc1 + [H] | 389 |
| C-C | [CH2]O[SiH2]c1ccc(OC)cc1 + [CH2]Cl | 361 |
| C-Cl | [CH2]CO[SiH2]c1ccc(OC)cc1 + [Cl] | 358 |
| C-O | [CH3] + [O]c1ccc([SiH2]OCCCl)cc1 | 277 |

COc1ccc([SiH2]OC[Si](C)(C)C)cc1

| bond | radicals formed | bond dissociation enthalpy (kJ/mol) |
| --- | --- | --- |
| C-H | COc1[c]cc([SiH2]OC[Si](C)(C)C)cc1 + [H] | 474 |
| C-H | COc1c[c]c([SiH2]OC[Si](C)(C)C)cc1 + [H] | 466 |
| O-Si | COc1ccc([SiH2])cc1 + C[Si](C)(C)C[O] | 437 |
| C-Si | COc1cc[c]cc1 + C[Si](C)(C)CO[SiH2] | 435 |
| C-O | C[O] + C[Si](C)(C)CO[SiH2]c1cc[c]cc1 | 428 |
| C-H | [CH2][Si](C)(C)CO[SiH2]c1ccc(OC)cc1 + [H] | 423 |
| C-H | [CH2]Oc1ccc([SiH2]OC[Si](C)(C)C)cc1 + [H] | 410 |
| Si-H | COc1ccc([SiH]OC[Si](C)(C)C)cc1 + [H] | 390 |
| C-Si | COc1ccc([SiH2]OC[Si](C)C)cc1 + [CH3] | 388 |
| C-H | COc1ccc([SiH2]O[CH][Si](C)(C)C)cc1 + [H] | 383 |
| C-O | COc1ccc([SiH2][O])cc1 + [CH2][Si](C)(C)C | 378 |
| C-Si | [CH2]O[SiH2]c1ccc(OC)cc1 + C[Si](C)C | 355 |
| C-O | [CH3] + C[Si](C)(C)CO[SiH2]c1ccc([O])cc1 | 276 |

CP(C)CO[SiH2]Oc1ccccc1

| bond | radicals formed | bond dissociation enthalpy (kJ/mol) |
| --- | --- | --- |
| O-Si | CP(C)C[O] + [SiH2]Oc1ccccc1 | 478 |
| C-O | CP(C)CO[SiH2][O] + [c]1ccccc1 | 476 |
| C-H | CP(C)CO[SiH2]Oc1cc[c]cc1 + [H] | 475 |
| C-H | CP(C)CO[SiH2]Oc1[c]cccc1 + [H] | 475 |
| C-H | CP(C)CO[SiH2]Oc1c[c]ccc1 + [H] | 471 |
| O-Si | CP(C)CO[SiH2] + [O]c1ccccc1 | 430 |
| C-H | [CH2]P(C)CO[SiH2]Oc1ccccc1 + [H] | 412 |
| Si-H | CP(C)CO[SiH]Oc1ccccc1 + [H] | 400 |
| C-H | CP(C)[CH]O[SiH2]Oc1ccccc1 + [H] | 392 |
| C-O | [CH2]P(C)C + [O][SiH2]Oc1ccccc1 | 381 |
| C-P | [CH3] + C[P]CO[SiH2]Oc1ccccc1 | 318 |
| C-P | C[P]C + [CH2]O[SiH2]Oc1ccccc1 | 296 |